**Computed electron affinities of radicals (isolated molecules, 298.15 K, ±0.5 kcal/mol)**

radical               anion                  electron affinity (kcal/mol)
COC(=O)[CH]NC(=O)CSC  COC(=O)[CH-]NC(=O)CSC  39.6
COC(=O)CNC(=O)[CH]SC  COC(=O)CNC(=O)[CH-]SC  43.8
COC(=O)C[N]C(=O)CSC   COC(=O)C[N-]C(=O)CSC   72.1